## Acidities of Cc1ccc(O)s1, calculated (isolated molecules, 298.15 K, ±0.4 kcal/mol)

ion formed	atom	deprotonation enthalpy (kcal/mol)
Cc1ccc([O-])s1	O	338.8